Distorted molecules, calculated positions (Å) and forces (eV/Å, ±0.009). Atoms in the order of the SMILES, hydrogens last

C=CCCOCOCOC

Energy above the relaxed shape: 4.805 eV

C1: at (1.850, 0.573, 1.725); force (-1.462, 2.757, -1.373)
C2: at (1.319, 1.905, 1.852); force (1.726, -10.532, -1.928)
C3: at (0.068, 2.157, 1.316); force (-3.954, 3.059, -3.926)
C4: at (-0.636, 1.452, 0.216); force (4.191, -6.971, -0.670)
O5: at (-1.212, 0.038, 0.803); force (1.973, 4.688, 0.394)
C6: at (-2.127, -0.451, -0.007); force (-0.778, -2.753, 0.328)
O7: at (-1.507, -1.056, -1.203); force (-0.940, -0.730, 2.372)
C8: at (-0.585, -2.061, -0.803); force (0.412, 1.685, 5.659)
O9: at (0.745, -1.485, -0.771); force (-2.856, -2.085, -0.772)
C10: at (1.013, -1.296, -2.125); force (7.712, -1.026, 1.629)
H11: at (2.745, 0.172, 2.200); force (-0.182, 0.478, -0.061)
H12: at (1.375, -0.044, 0.902); force (0.686, 0.508, 1.345)
H13: at (1.547, 2.433, 2.609); force (2.276, 4.024, 4.993)
H14: at (-0.808, 2.527, 1.836); force (0.540, 0.175, 1.584)
H15: at (0.353, 3.032, 0.730); force (-0.549, 1.145, -0.362)
H16: at (-1.374, 1.951, -0.309); force (-1.730, 1.016, -0.448)
H17: at (0.128, 0.947, -0.596); force (-1.712, 1.665, 1.792)
H18: at (-2.666, -1.148, 0.758); force (0.507, 0.108, -2.140)
H19: at (-2.842, 0.216, -0.409); force (-0.693, 0.994, -0.523)
H20: at (-0.679, -2.590, 0.419); force (-0.299, 1.908, -3.635)
H21: at (-0.769, -2.792, -1.488); force (0.529, -2.289, -1.898)
H22: at (0.593, -0.502, -2.553); force (-2.333, 2.834, -1.714)
H23: at (2.167, -1.006, -2.015); force (-2.005, -0.063, -0.709)
H24: at (1.170, -2.159, -2.757); force (-1.061, -0.593, 0.064)

CC(C)[C@H](O)/C=C/B(O)O

Energy above the relaxed shape: 1.005 eV

C1: at (1.028, -2.190, 0.299); force (-0.586, -0.802, 3.484)
C2: at (1.630, -0.797, 0.166); force (-0.043, -0.084, 0.342)
C3: at (1.808, -0.410, -1.295); force (-0.069, -0.092, -0.053)
C4: at (0.823, 0.263, 0.916); force (-0.023, 0.012, 0.063)
O5: at (0.918, -0.059, 2.303); force (-0.015, 0.088, 0.007)
C6: at (-0.614, 0.335, 0.499); force (0.002, -0.029, 0.003)
C7: at (-1.175, 1.370, -0.140); force (-0.006, 0.014, -0.011)
B8: at (-2.684, 1.449, -0.556); force (-0.010, 0.008, 0.004)
O9: at (-3.536, 0.390, -0.492); force (0.008, 0.006, -0.005)
O10: at (-3.242, 2.607, -1.007); force (0.010, -0.005, 0.001)
H11: at (0.779, -2.514, 1.653); force (0.788, 1.022, -4.377)
H12: at (0.092, -2.267, -0.257); force (-0.086, -0.051, 0.259)
H13: at (1.711, -2.933, -0.112); force (-0.026, -0.077, 0.279)
H14: at (2.609, -0.799, 0.651); force (0.012, -0.005, 0.001)
H15: at (0.847, -0.381, -1.810); force (0.006, 0.003, -0.003)
H16: at (2.439, -1.136, -1.805); force (0.005, 0.001, -0.012)
H17: at (2.273, 0.571, -1.397); force (0.003, 0.002, 0.034)
H18: at (1.288, 1.238, 0.727); force (0.011, 0.006, -0.002)
H19: at (0.408, 0.589, 2.794); force (0.017, -0.009, -0.020)
H20: at (-1.208, -0.533, 0.779); force (0.003, -0.003, 0.000)
H21: at (-0.520, 2.211, -0.363); force (-0.001, 0.002, 0.002)
H22: at (-3.110, -0.418, -0.208); force (0.003, -0.006, 0.008)
H23: at (-2.623, 3.335, -1.026); force (-0.002, -0.003, -0.002)

Fc1ccc(C[SiH3])cc1

Energy above the relaxed shape: 0.880 eV

F1: at (-1.704, 0.253, -3.459); force (-2.802, -0.303, -5.228)
C2: at (-1.073, 0.294, -2.399); force (2.603, 0.817, 5.557)
C3: at (0.191, -0.270, -2.288); force (0.642, -0.044, 1.029)
C4: at (0.878, -0.209, -1.036); force (0.750, -1.698, -3.022)
C5: at (0.284, 0.395, 0.028); force (1.635, -0.380, 3.164)
C6: at (0.997, 0.376, 1.387); force (-0.099, -0.510, -0.083)
Si7: at (0.557, -1.161, 2.439); force (-1.460, 1.809, -0.494)
C8: at (-0.966, 0.903, -0.015); force (-1.956, 0.983, -3.920)
C9: at (-1.647, 0.946, -1.306); force (2.123, -1.193, 2.350)
H10: at (0.619, -0.763, -3.152); force (0.054, 0.000, 0.109)
H11: at (1.867, -0.771, -0.994); force (-1.349, 1.112, 0.245)
H12: at (0.802, 1.238, 2.010); force (-0.499, 0.435, -0.056)
H13: at (2.066, 0.445, 1.231); force (0.384, -0.358, -0.055)
H14: at (1.306, -1.147, 3.650); force (0.469, 0.024, 0.985)
H15: at (0.923, -2.287, 1.693); force (0.262, -1.450, -0.804)
H16: at (-0.955, -1.149, 2.739); force (1.008, -0.054, -0.190)
H17: at (-1.378, 1.430, 0.806); force (-0.437, 0.190, 0.693)
H18: at (-2.603, 1.360, -1.360); force (-1.327, 0.621, -0.282)